# Reaction thermochemistry, computed (gas phase, 298.15 K, ±0.03 eV)

{"reaction": "CCC1CCN(SC)C1 + ClCl → CSN1CCC(CCCl)C1 + Cl", "reaction_enthalpy_ev": -1.239, "gibbs_energy_of_reaction_ev": -1.216}
{"reaction": "CCC1CCN(SC)C1 + ClCl → CCC1CCN(SCCl)C1 + Cl", "reaction_enthalpy_ev": -1.181, "gibbs_energy_of_reaction_ev": -1.150}
{"reaction": "CCN1CCC(Br)C1 → CCN1CC=CC1 + Br", "reaction_enthalpy_ev": 0.743, "gibbs_energy_of_reaction_ev": 0.285}
{"reaction": "CCN1CCC(Br)C1 + Cl → CCN1CCC(Cl)C1 + Br", "reaction_enthalpy_ev": 0.080, "gibbs_energy_of_reaction_ev": 0.075}
{"reaction": "CCN1CCC(C#N)C1 + ClCl → N#CC1CCN(CCCl)C1 + Cl", "reaction_enthalpy_ev": -1.189, "gibbs_energy_of_reaction_ev": -1.179}
{"reaction": "CCN1CCC(C#N)C1 + C → CC + CN1CCC(C#N)C1", "reaction_enthalpy_ev": 0.174, "gibbs_energy_of_reaction_ev": 0.136}
{"reaction": "CCN1CCC(C)C1 + ClCl → CCN1CCC(C)C1Cl + Cl", "reaction_enthalpy_ev": -1.629, "gibbs_energy_of_reaction_ev": -1.598}
{"reaction": "CCN1CCC(C)C1 + ClCl → CC1CCN(C(C)Cl)C1 + Cl", "reaction_enthalpy_ev": -1.616, "gibbs_energy_of_reaction_ev": -1.586}
{"reaction": "CCN1CCC(C=O)C1 + C#N → CCN1CCC(C(O)C#N)C1", "reaction_enthalpy_ev": -0.654, "gibbs_energy_of_reaction_ev": -0.139}
{"reaction": "CCN1CCC(C=O)C1 + CN → CCN1CCC(C=NC)C1 + O", "reaction_enthalpy_ev": -0.214, "gibbs_energy_of_reaction_ev": -0.150}
{"reaction": "CCN1CCC(CN)C1 + ClCl → CCN1CC(Cl)C(CN)C1 + Cl", "reaction_enthalpy_ev": -1.317, "gibbs_energy_of_reaction_ev": -1.303}
{"reaction": "CCN1CCC(CN)C1 + C → CC + CN1CCC(CN)C1", "reaction_enthalpy_ev": 0.175, "gibbs_energy_of_reaction_ev": 0.140}